Molecules relaxed and distorted, computed positions (Å). Atoms in the order of the SMILES, hydrogens last

**CN(C)[C@@H](Cl)CCCF**

Relaxed:
Positions:
C1 0.504 2.270 1.781
N2 0.532 1.474 0.567
C3 0.188 2.258 -0.607
C4 -0.111 0.236 0.688
Cl5 -1.971 0.419 1.003
C6 0.042 -0.686 -0.503
C7 -0.384 -2.114 -0.200
C8 -0.166 -3.030 -1.376
F9 1.190 -3.087 -1.688
H10 -0.492 2.683 1.977
H11 1.214 3.089 1.685
H12 0.797 1.653 2.629
H13 0.398 1.698 -1.514
H14 -0.868 2.552 -0.605
H15 0.801 3.156 -0.614
H16 0.213 -0.245 1.608
H17 -0.537 -0.302 -1.343
H18 1.096 -0.670 -0.787
H19 0.174 -2.499 0.656
H20 -1.443 -2.140 0.062
H21 -0.491 -4.046 -1.158
H22 -0.686 -2.669 -2.264

3.261 eV higher:
Positions:
C1 0.478 2.248 1.843
N2 0.546 1.542 0.617
C3 0.264 2.265 -0.676
C4 -0.105 0.128 0.657
Cl5 -1.902 0.446 1.054
C6 0.012 -0.721 -0.480
C7 -0.339 -2.135 -0.109
C8 -0.218 -3.123 -1.286
F9 1.257 -2.945 -1.715
H10 -0.407 2.795 2.031
H11 1.273 3.188 1.676
H12 0.818 1.640 2.540
H13 0.329 1.820 -1.578
H14 -0.821 2.678 -0.599
H15 0.802 3.180 -0.761
H16 0.320 -0.251 1.773
H17 -0.596 -0.316 -1.338
H18 1.075 -0.527 -0.747
H19 0.191 -2.480 0.714
H20 -1.369 -2.058 0.015
H21 -0.514 -4.042 -1.042
H22 -0.716 -2.589 -2.251

**C[C@@H](C[SiH3])OC(=O)CC(F)(F)F**

0.448 eV higher:
Positions:
C1 0.045 0.855 2.126
C2 0.197 -0.176 0.993
C3 -1.034 -0.884 0.653
Si4 -1.624 -1.991 2.067
O5 0.621 0.617 -0.135
C6 1.251 -0.023 -1.080
O7 1.522 -1.185 -1.044
C8 1.617 0.870 -2.242
C9 0.334 1.458 -2.926
F10 -0.198 2.442 -2.156
F11 0.676 1.986 -4.085
F12 -0.616 0.571 -3.151
H13 -0.232 0.321 3.099
H14 -0.738 1.545 1.904
H15 0.939 1.396 2.312
H16 1.042 -0.837 1.289
H17 -1.833 -0.216 0.430
H18 -0.886 -1.529 -0.199
H19 -2.677 -2.930 1.497
H20 -0.503 -2.901 2.600
H21 -2.239 -1.277 3.189
H22 2.037 0.210 -3.033
H23 2.232 1.656 -1.950

Relaxed:
Positions:
C1 0.042 0.857 2.135
C2 0.216 -0.150 1.024
C3 -1.048 -0.918 0.683
Si4 -1.657 -2.053 2.047
O5 0.633 0.629 -0.134
C6 1.257 -0.044 -1.101
O7 1.550 -1.210 -1.059
C8 1.579 0.852 -2.277
C9 0.356 1.474 -2.906
F10 -0.173 2.447 -2.165
F11 0.670 2.007 -4.093
F12 -0.602 0.565 -3.117
H13 -0.227 0.353 3.063
H14 -0.749 1.564 1.886
H15 0.964 1.409 2.298
H16 1.025 -0.846 1.249
H17 -1.838 -0.212 0.416
H18 -0.859 -1.542 -0.193
H19 -2.694 -2.953 1.507
H20 -0.529 -2.857 2.562
H21 -2.231 -1.286 3.170
H22 2.074 0.250 -3.032
H23 2.237 1.661 -1.963